**Torsional energies, computed (isolated molecules, the rest relaxed at each angle, atoms numbered as in the SMILES, hydrogens last, ±0.1 kcal/mol)**

Sc1cc(-c2ccccc2)[nH]n1

C3-C4-C5-C6 angle (degrees)	torsional energy (kcal/mol)
-150	0.0
-120	1.0
-90	2.2
-60	1.0
-30	0.0
0	0.4
30	0.0
60	1.0
90	2.2
120	1.0
150	0.0
180	0.4

C/C=C/c1ccc([N+](=O)[O-])cc1

C6-C7-N8-O9 angle (degrees)	torsional energy (kcal/mol)
-150	1.0
-120	3.8
-90	5.9
-60	3.8
-30	1.0
0	0.0
30	1.0
60	3.8
90	5.9
120	3.8
150	1.0
180	0.0

CCc1ccnc(-c2ccc(C)cc2)n1

N6-C7-C8-C9 angle (degrees)	torsional energy (kcal/mol)
-150	0.9
-120	4.2
-90	6.7
-60	4.2
-30	0.9
0	0.0
30	0.9
60	4.2
90	6.7
120	4.2
150	0.9
180	0.0